Computed electron affinities of radicals (gas phase, 298.15 K, ±2 kJ/mol):

radical: anion | electron affinity (kJ/mol)
[CH2]C(=O)c1ccncc1OC: [CH2-]C(=O)c1ccncc1OC | 219.8
[O]c1cccc2cc[nH]c12: [O-]c1cccc2cc[nH]c12 | 201.7
Oc1cccc2c1[N]C=C2: Oc1cccc2cc[n-]c12 | 244.9
CSCCCCC[S]: CSCCCCC[S-] | 217.1
N#Cc1nc(OC(F)(F)F)nnc1C[CH]C(N)=O: N#Cc1nc(OC(F)(F)F)nnc1C[CH-]C(N)=O | 241.9
N#Cc1nc(OC(F)(F)F)nnc1CCC([NH])=O: N#Cc1nc(OC(F)(F)F)nnc1CCC([NH-])=O | 356.1
O=C([S])CCCl: O=C([S-])CCCl | 308.2